Computed geometry (isolated molecules, Å, at the energy minimum):

28
C11H14N2S
H -1.02 1.87 -2.07
C -1.90 0.22 0.76
N -2.78 1.87 2.29
C 1.05 -1.05 1.23
H 3.15 -1.66 1.01
H 1.00 1.08 -0.60
C 0.72 -0.99 -1.17
C -2.50 0.61 1.96
H 2.42 -2.32 -1.13
H 2.85 -0.68 -1.59
S -1.64 -1.49 0.45
C 2.44 -0.96 0.57
H 1.01 0.77 -2.31
H -1.68 3.36 -0.38
H -2.77 -0.13 2.70
C -1.59 1.22 -0.14
N -2.46 2.84 1.43
C -1.90 2.52 0.27
C 0.14 -1.58 0.12
H -1.54 0.19 -2.00
H 0.28 -2.66 0.06
C 2.21 -1.27 -0.93
H 1.03 -1.69 2.11
H 2.87 0.04 0.69
H 0.33 -1.52 -2.03
C 0.50 0.51 -1.38
C -0.96 0.96 -1.48
H 0.71 -0.06 1.55
SMILES: c1nncc2c1CC[C@H]1CCC[C@H]1S2

28
C11H14N2S
C 1.01 1.79 0.77
C 0.96 2.91 1.61
C -1.49 -2.68 -1.13
H 1.97 0.66 2.27
C -0.90 -2.45 0.27
C 0.22 3.32 -0.87
H -1.15 -3.62 -1.57
C -0.53 -0.46 -0.96
H 2.31 0.13 0.63
H -0.10 3.54 -1.88
H 1.25 2.83 2.65
C 0.59 2.01 -0.53
H 0.83 -1.37 2.13
S 0.54 0.76 -1.77
C -1.01 -1.48 -1.98
H -2.57 -2.72 -1.10
H -1.68 -2.13 0.97
H -0.45 -0.21 1.86
N 0.58 4.13 1.24
H -0.44 -3.35 0.69
H 1.05 -1.73 -0.31
C 1.52 0.48 1.29
C 0.46 -0.62 1.42
C 0.13 -1.32 0.12
H -0.16 -1.78 -2.61
H -1.78 -1.08 -2.64
N 0.22 4.34 -0.03
H -1.38 0.08 -0.53
SMILES: c1nncc2c1CC[C@H]1CCC[C@@H]1S2

25
C6H10BClN4O3
H 0.41 -2.41 0.71
C 1.18 -0.78 1.89
H -0.04 -2.48 2.43
C -0.88 1.07 -2.12
O -3.15 2.82 0.84
N 0.49 -0.16 -0.60
H 1.48 -0.59 2.91
C 0.74 -2.22 1.72
N -1.58 1.61 -1.14
C -0.23 0.40 0.36
H 2.00 -0.55 1.21
H 2.57 -0.63 -1.90
H -3.15 2.87 -0.12
Cl 2.14 -3.27 2.04
O 0.07 0.10 1.65
H 0.83 0.04 -3.76
H 1.85 -2.03 -2.30
N 0.86 -0.43 -2.87
C -1.28 1.29 0.14
H -1.26 1.18 2.74
B -2.16 1.99 1.24
C 0.17 0.16 -1.85
H -1.14 1.33 -3.14
N 2.07 -1.10 -2.64
O -1.99 1.79 2.57
SMILES: NNc1cnc(B(O)O)c(OCCCl)n1